Conformers (calculated, isolated molecules, atoms numbered as in the SMILES, hydrogens last, machine-learned potential, ±0.1 kcal/mol)

C(=C/[C@@H]1CCCNCN1)/[C@H]1C[C@@H]2CCCCCC[C@H]2CN1:

conformer,shape,relative energy (kcal/mol)
1,C1-C2-C3-C4 -158°; C2-C1-C10-C11 157°; C1 on C10 axial; C13 on C12 equatorial; C18 on C19 equatorial; hydrogen bond N21-H···N9 2.29 Å,0.00
2,C1-C2-C3-C4 -139°; C2-C1-C10-C11 16°; C1 on C10 axial; C13 on C12 equatorial; C18 on C19 equatorial,1.90
3,C1-C2-C3-C4 86°; C2-C1-C10-C11 97°; C1 on C10 axial; C13 on C12 equatorial; C18 on C19 equatorial,3.17
4,C1-C2-C3-C4 -103°; C2-C1-C10-C11 -77°,3.82
5,C1-C2-C3-C4 -115°; C2-C1-C10-C11 87°,4.88

CC(=O)Nc1occc1NC(=O)N[C@H](N)c1ccncc1:

conformer,shape,relative energy (kcal/mol)
1,C1-C2-N4-C5 -179°; C2-N4-C5-O6 149°; C8-C9-N10-C11 13°; C9-N10-C11-O12 8°; N10-C11-N13-C14 170°; hydrogen bond N10-H···O3 1.88 Å,0.00
2,C1-C2-N4-C5 -178°; C2-N4-C5-O6 -146°; C8-C9-N10-C11 -28°; C9-N10-C11-O12 1°; N10-C11-N13-C14 21°; hydrogen bond N10-H···O3 1.89 Å,1.36
3,C1-C2-N4-C5 -179°; C2-N4-C5-O6 -65°; C8-C9-N10-C11 -136°; C9-N10-C11-O12 -5°; N10-C11-N13-C14 170°; hydrogen bond N4-H···O12 2.02 Å,3.33

N#CC(C#N)CCN:

conformer,shape,relative energy (kcal/mol)
1,C2-C3-C6-C7 -172°; C3-C6-C7-N8 59°; C6-C7-N8-H14 -164°,0.00
2,C2-C3-C6-C7 -56°; C3-C6-C7-N8 -51°; C6-C7-N8-H14 -137°,1.30
3,C2-C3-C6-C7 -63°; C3-C6-C7-N8 179°; C6-C7-N8-H14 167°,2.22
4,C2-C3-C6-C7 61°; C3-C6-C7-N8 -180°; C6-C7-N8-H14 169°,2.64
5,C2-C3-C6-C7 -85°; C3-C6-C7-N8 48°; C6-C7-N8-H14 -174°,2.71

15
N#CC(C#N)CCN conformer 1, 0.00 kcal/mol
N -0.4514 -1.7610 -3.1022
C -0.2366 -0.9974 -2.2622
C 0.0038 -0.0674 -1.1544
C 1.2047 0.7392 -1.4053
N 2.1567 1.3794 -1.5433
C 0.1179 -0.8160 0.1857
C 0.1758 0.1584 1.3513
N -1.0281 0.9852 1.3646
H -0.8427 0.6180 -1.0821
H -0.7582 -1.4593 0.2776
H 0.9998 -1.4552 0.1737
H 0.3313 -0.4100 2.2724
H 1.0371 0.8157 1.2305
H -0.8990 1.7992 1.9480
H -1.8111 0.4711 1.7459

15
N#CC(C#N)CCN conformer 2, 1.30 kcal/mol
N 2.3212 1.3836 0.8047
C 1.2930 1.2956 0.2848
C -0.0066 1.0856 -0.3671
C -0.7378 2.3504 -0.4922
N -1.3538 3.3229 -0.5884
C -0.8414 0.0333 0.3834
C -0.0832 -1.2812 0.5232
N 0.4297 -1.7248 -0.7754
H 0.1903 0.7018 -1.3697
H -1.1194 0.4213 1.3630
H -1.7506 -0.1210 -0.1963
H 0.7149 -1.1644 1.2593
H -0.7730 -2.0257 0.9168
H 0.2923 -2.7158 -0.9011
H 1.4243 -1.5616 -0.8449

15
N#CC(C#N)CCN conformer 3, 2.22 kcal/mol
N 0.4668 -1.2712 -2.7904
C -0.2113 -1.0654 -1.8780
C -1.0668 -0.7397 -0.7280
C -1.1319 -1.8762 0.2015
N -1.1922 -2.7395 0.9667
C -0.5816 0.5353 -0.0138
C 0.8047 0.3926 0.5911
N 1.1754 1.6530 1.2238
H -2.0750 -0.5740 -1.1102
H -1.2946 0.7848 0.7701
H -0.5909 1.3453 -0.7441
H 1.5083 0.0600 -0.1802
H 0.7808 -0.3787 1.3613
H 1.9925 1.5302 1.8049
H 1.4160 2.3436 0.5252

15
N#CC(C#N)CCN conformer 4, 2.64 kcal/mol
N -0.7234 -1.6899 2.4616
C -0.6104 -0.6802 1.9119
C -0.4678 0.5712 1.1543
C 0.0579 1.6355 2.0182
N 0.4852 2.4968 2.6585
C 0.4272 0.3747 -0.0822
C -0.1513 -0.6509 -1.0422
N 0.7384 -0.7909 -2.1865
H -1.4681 0.8723 0.8347
H 1.4222 0.0650 0.2321
H 0.5228 1.3426 -0.5759
H -1.1754 -0.3588 -1.3089
H -0.2142 -1.6175 -0.5424
H 0.4756 -1.5899 -2.7455
H 0.6811 0.0202 -2.7876